Torsional energies of c1coc([C@@H]2CCN=N2)c1, calculated (isolated molecules, the rest relaxed at each angle, atoms numbered as in the SMILES, hydrogens last, ±0.1 kcal/mol)

O3-C4-C5-C6 angle (degrees)  energy (kcal/mol)
0                            1.7
15                           1.0
30                           0.3
45                           0.0
60                           0.3
75                           1.3
90                           2.5
105                          3.6
120                          4.0
135                          3.6
150                          2.9
165                          2.0
180                          1.4
195                          1.2
210                          1.4
225                          1.6
240                          1.6
255                          1.2
270                          0.7
285                          0.5
300                          0.7
315                          1.1
330                          1.6
345                          1.9